Conformers (calculated, isolated molecules, atoms numbered as in the SMILES, hydrogens last, from a machine-learned potential, ±0.1 kcal/mol)

**O=C(COc1nnno1)N[C@H]1C[C@H]2CCCC[C@@H]2S1**

| conformer | shape | ΔE (kcal/mol) |
| --- | --- | --- |
| 1 | O1-C2-C3-O4 180°; C2-C3-O4-C5 179°; C3-O4-C5-N6 0°; O1-C2-N10-C11 -2°; C2-N10-C11-C12 91°; C12 on C13 equatorial; S19 on C18 equatorial | 0.00 |
| 2 | O1-C2-C3-O4 -102°; C2-C3-O4-C5 -88°; C3-O4-C5-N6 2°; O1-C2-N10-C11 2°; C2-N10-C11-C12 83°; C12 on C13 equatorial; S19 on C18 equatorial; hydrogen bond N10-H···N6 2.19 Å | 1.01 |
| 3 | O1-C2-C3-O4 -178°; C2-C3-O4-C5 -173°; C3-O4-C5-N6 0°; O1-C2-N10-C11 6°; C2-N10-C11-C12 -61°; C12 on C13 equatorial; S19 on C18 equatorial | 1.17 |
| 4 | O1-C2-C3-O4 169°; C2-C3-O4-C5 -82°; C3-O4-C5-N6 -3°; O1-C2-N10-C11 6°; C2-N10-C11-C12 -61°; C12 on C13 equatorial; S19 on C18 equatorial | 1.54 |
| 5 | O1-C2-C3-O4 180°; C2-C3-O4-C5 -179°; C3-O4-C5-N6 180°; O1-C2-N10-C11 -2°; C2-N10-C11-C12 90°; C12 on C13 equatorial; S19 on C18 equatorial | 2.28 |

**O=C(COc1nnno1)N[C@H]1C[C@@H]2CCCC[C@H]2S1**

| conformer | shape | ΔE (kcal/mol) |
| --- | --- | --- |
| 1 | O1-C2-C3-O4 -162°; C2-C3-O4-C5 71°; C3-O4-C5-N6 5°; O1-C2-N10-C11 10°; C2-N10-C11-C12 70°; C12 on C13 equatorial; S19 on C18 equatorial | 0.00 |
| 2 | O1-C2-C3-O4 -178°; C2-C3-O4-C5 -175°; C3-O4-C5-N6 0°; O1-C2-N10-C11 -4°; C2-N10-C11-C12 83°; C12 on C13 equatorial; S19 on C18 equatorial | 0.71 |
| 3 | O1-C2-C3-O4 -179°; C2-C3-O4-C5 -178°; C3-O4-C5-N6 0°; O1-C2-N10-C11 8°; C2-N10-C11-C12 -47°; C12 on C13 equatorial; S19 on C18 equatorial | 4.03 |
| 4 | O1-C2-C3-O4 6°; C2-C3-O4-C5 -180°; C3-O4-C5-N6 0°; O1-C2-N10-C11 -4°; C2-N10-C11-C12 82°; C12 on C13 equatorial; S19 on C18 equatorial | 4.39 |

**C=C[C@H]1CC[C@H]1O**

| conformer | shape | ΔE (kcal/mol) |
| --- | --- | --- |
| 1 | C1-C2-C3-C4 -3°; C5-C6-O7-H17 54° | 0.00 |
| 2 | C1-C2-C3-C4 154°; C5-C6-O7-H17 76° | 0.18 |
| 3 | C1-C2-C3-C4 133°; C5-C6-O7-H17 176° | 0.80 |
| 4 | C1-C2-C3-C4 134°; C5-C6-O7-H17 166° | 1.03 |